Computed positions (Å), displacements from the relaxed shape (Å), forces (eV/Å, ±0.009) and work on the way back, half of force times distance (eV), distorted molecules. Atoms in the order of the SMILES, hydrogens last

O=C(O)Nc1ccc(Cl)cc1:

Positions:
O1 1.176 0.348 2.682
C2 0.666 1.272 2.119
O3 0.620 2.462 2.686
N4 0.139 1.283 0.909
C5 -0.054 0.234 0.102
C6 -0.715 0.532 -1.291
C7 -0.938 -0.438 -2.117
C8 -0.400 -1.656 -1.992
Cl9 -0.683 -2.918 -3.133
C10 0.247 -2.017 -0.726
C11 0.401 -0.953 0.268
H12 1.039 2.476 3.579
H13 -0.324 2.239 0.658
H14 -1.118 1.558 -1.378
H15 -1.429 -0.253 -3.002
H16 0.621 -3.041 -0.495
H17 0.954 -1.168 1.160

Displacements:
O1 -0.060 -0.002 0.031
C2 -0.016 -0.018 -0.017
O3 0.027 -0.049 -0.031
N4 0.078 -0.041 -0.020
C5 0.026 -0.039 0.093
C6 0.050 -0.021 -0.116
C7 0.009 -0.010 0.019
C8 0.040 0.044 -0.080
Cl9 -0.019 0.015 -0.026
C10 0.004 -0.027 0.014
C11 -0.025 0.055 0.042
H12 -0.007 0.048 0.017
H13 0.020 0.031 -0.019
H14 0.040 0.011 -0.032
H15 0.049 -0.044 0.048
H16 -0.011 -0.057 0.084
H17 -0.003 0.062 0.024

Forces:
O1 0.505 -1.521 0.412
C2 1.153 -0.333 1.762
O3 -0.185 2.329 1.050
N4 -2.086 4.908 -0.656
C5 -3.086 3.463 -6.513
C6 1.229 3.353 6.942
C7 -0.438 -0.232 -2.471
C8 2.411 -4.573 4.368
Cl9 -0.011 0.138 -0.228
C10 -0.786 1.623 -1.323
C11 1.842 -6.440 -0.186
H12 -0.445 -0.603 -1.258
H13 1.228 -2.666 0.483
H14 0.222 -0.746 -0.310
H15 -1.192 0.556 -1.856
H16 -0.380 1.085 -0.471
H17 0.020 -0.340 0.254

Work:
O1 0.007
C2 0.021
O3 0.076
N4 0.175
C5 0.411
C6 0.407
C7 0.024
C8 0.227
Cl9 -0.004
C10 0.033
C11 0.204
H12 0.024
H13 0.034
H14 -0.005
H15 0.086
H16 0.049
H17 0.008

Sum of the work: 1.775 eV. Energy above the relaxed shape: 1.811 eV

C#CC1=C[C@@H](CCO)C1:

Positions:
C1 2.535 -1.126 -3.456
C2 2.036 -0.768 -2.388
C3 1.324 -0.580 -1.098
C4 1.590 0.122 0.022
C5 0.271 -0.208 0.577
C6 -0.494 1.082 0.916
C7 -1.945 0.793 1.597
O8 -1.897 -0.008 2.599
C9 0.001 -0.886 -0.698
H10 2.950 -1.293 -4.329
H11 2.640 0.504 0.281
H12 0.419 -0.840 1.415
H13 -0.554 1.723 0.072
H14 -0.066 1.659 1.598
H15 -2.463 0.190 0.681
H16 -2.504 1.805 1.540
H17 -2.569 -0.209 2.932
H18 -0.337 -1.916 -0.600
H19 -0.881 -0.509 -1.266

Displacements:
C1 -0.032 -0.070 -0.017
C2 0.023 0.036 0.006
C3 0.003 -0.050 0.091
C4 -0.057 0.055 0.050
C5 -0.015 -0.061 -0.019
C6 0.009 -0.020 -0.026
C7 -0.031 0.002 0.208
O8 -0.061 -0.056 0.000
C9 0.100 -0.043 0.054
H10 -0.112 -0.019 0.023
H11 0.085 -0.027 -0.050
H12 0.131 -0.007 -0.028
H13 -0.009 -0.033 0.005
H14 -0.067 0.007 -0.141
H15 -0.033 -0.020 0.064
H16 -0.033 0.085 -0.003
H17 0.157 -0.051 0.044
H18 0.002 -0.013 0.082
H19 -0.004 -0.179 0.052

Forces:
C1 -2.528 1.574 5.369
C2 -0.118 -0.954 0.040
C3 3.330 1.084 -3.201
C4 4.123 -0.164 -1.278
C5 -0.125 2.894 2.596
C6 -3.555 -3.436 -0.048
C7 -0.697 2.178 -9.342
O8 16.913 2.799 -3.215
C9 -4.998 -1.971 -1.222
H10 1.729 -0.741 -3.585
H11 -2.049 -0.117 0.196
H12 -0.535 -0.673 0.984
H13 -0.640 0.239 -1.103
H14 2.726 2.059 3.146
H15 0.521 1.321 1.503
H16 0.668 -1.436 1.271
H17 -16.213 -4.625 7.700
H18 0.641 -0.514 0.123
H19 0.806 0.482 0.070

Work:
C1 0.060
C2 0.018
C3 0.168
C4 0.154
C5 0.112
C6 -0.019
C7 0.959
O8 0.594
C9 0.241
H10 0.131
H11 0.090
H12 0.046
H13 0.004
H14 0.306
H15 -0.026
H16 0.074
H17 0.985
H18 -0.009
H19 0.043

Sum of the work: 3.931 eV. Energy above the relaxed shape: 3.641 eV

CC(C)(C)[C@@H]1C=C(c2ccccc2)C1:

Positions:
C1 0.007 -3.372 1.190
C2 -0.631 -2.002 1.370
C3 -2.073 -2.171 1.898
C4 0.150 -1.177 2.352
C5 -0.756 -1.370 -0.042
C6 0.515 -0.846 -0.667
C7 0.106 0.425 -0.777
C8 0.594 1.681 -1.299
C9 -0.167 2.841 -1.264
C10 0.338 4.010 -1.759
C11 1.599 4.107 -2.278
C12 2.399 2.925 -2.336
C13 1.891 1.742 -1.866
C14 -1.248 0.111 -0.106
H15 0.083 -3.876 2.148
H16 -0.591 -4.028 0.512
H17 1.006 -3.293 0.778
H18 -2.609 -1.221 2.046
H19 -2.650 -2.766 1.214
H20 -2.040 -2.729 2.841
H21 0.210 -1.663 3.287
H22 1.173 -1.039 1.969
H23 -0.281 -0.185 2.460
H24 -1.320 -2.010 -0.752
H25 1.459 -1.343 -0.994
H26 -1.172 2.805 -0.861
H27 -0.246 4.921 -1.698
H28 2.027 5.013 -2.714
H29 3.385 2.943 -2.762
H30 2.524 0.773 -1.891
H31 -2.155 0.260 -0.786
H32 -1.448 0.564 0.805

Displacements:
C1 0.000 0.005 0.000
C2 0.033 0.011 0.022
C3 0.002 0.033 0.001
C4 -0.006 -0.009 0.031
C5 0.000 -0.008 -0.007
C6 0.001 0.000 0.014
C7 0.036 0.003 -0.001
C8 -0.015 0.013 0.005
C9 -0.008 0.007 0.001
C10 -0.004 -0.020 0.008
C11 -0.020 0.031 0.034
C12 0.004 0.006 0.017
C13 -0.004 0.016 -0.012
C14 0.021 -0.003 0.031
H15 0.004 0.010 -0.005
H16 -0.030 -0.013 0.001
H17 -0.012 -0.021 -0.013
H18 -0.031 0.024 0.017
H19 0.027 0.045 -0.006
H20 0.007 -0.023 -0.025
H21 0.005 -0.001 -0.005
H22 -0.002 -0.012 0.009
H23 0.006 -0.002 -0.011
H24 0.006 0.021 -0.064
H25 0.026 -0.007 -0.019
H26 -0.019 0.008 -0.021
H27 0.019 -0.003 0.035
H28 0.018 0.009 -0.010
H29 -0.005 -0.008 0.013
H30 0.025 -0.057 -0.005
H31 -0.017 0.010 -0.003
H32 0.009 -0.041 -0.013

Forces:
C1 -0.535 -0.568 -0.292
C2 -1.579 -0.349 -0.985
C3 0.451 -0.105 0.391
C4 0.929 0.870 -1.496
C5 0.404 0.265 0.249
C6 1.420 -0.735 -0.682
C7 -1.435 0.167 0.728
C8 1.007 -0.261 -0.394
C9 -0.521 -1.090 0.401
C10 -0.314 1.897 -0.040
C11 1.798 -1.132 -0.758
C12 -0.612 0.927 -0.081
C13 0.551 -1.953 0.454
C14 -0.600 -0.512 -3.091
H15 0.043 -0.161 0.190
H16 0.382 0.560 0.476
H17 0.210 0.065 -0.096
H18 0.361 -0.218 0.021
H19 -0.321 -0.282 -0.417
H20 -0.121 0.244 0.009
H21 -0.040 -0.477 1.104
H22 -0.210 0.012 0.254
H23 -0.054 0.046 0.211
H24 0.191 0.070 0.653
H25 -0.864 0.353 0.338
H26 0.060 0.016 0.042
H27 -0.147 -0.150 -0.051
H28 -0.424 -0.149 0.365
H29 0.211 0.146 -0.086
H30 -1.119 1.776 -0.007
H31 1.131 -0.163 0.835
H32 -0.252 0.891 1.752

Work:
C1 0.001
C2 0.039
C3 0.001
C4 0.030
C5 0.002
C6 0.004
C7 0.026
C8 0.010
C9 0.002
C10 0.019
C11 0.048
C12 -0.001
C13 0.019
C14 0.053
H15 0.001
H16 0.009
H17 0.001
H18 0.008
H19 0.009
H20 0.003
H21 0.003
H22 -0.001
H23 0.001
H24 0.020
H25 0.016
H26 0.001
H27 0.002
H28 0.006
H29 0.002
H30 0.065
H31 0.012
H32 0.031

Sum of the work: 0.442 eV. Energy above the relaxed shape: 0.448 eV

CC(=O)NCNC(=O)[C@@H](N)c1ccc(Cl)cc1:

Positions:
C1 -2.936 0.806 0.312
C2 -1.839 0.898 1.389
O3 -1.719 0.086 2.238
N4 -1.061 2.053 1.329
C5 0.140 2.046 2.139
N6 1.107 1.031 1.694
C7 1.636 1.121 0.492
O8 1.603 2.078 -0.262
C9 2.207 -0.237 -0.049
N10 2.571 -1.095 1.066
C11 1.097 -0.815 -0.863
C12 0.991 -0.566 -2.195
C13 -0.065 -1.020 -3.025
C14 -1.002 -1.816 -2.399
Cl15 -2.292 -2.463 -3.374
C16 -0.925 -2.167 -1.056
C17 0.128 -1.673 -0.267
H18 -2.495 0.234 -0.546
H19 -3.254 1.816 -0.028
H20 -3.760 0.230 0.665
H21 -1.005 2.501 0.419
H22 -0.123 1.864 3.179
H23 0.619 3.025 2.031
H24 1.020 0.131 2.147
H25 3.042 0.028 -0.683
H26 2.761 -1.996 0.763
H27 3.374 -0.812 1.548
H28 1.735 0.102 -2.669
H29 -0.051 -0.753 -4.036
H30 -1.682 -2.737 -0.673
H31 0.189 -1.925 0.744

Displacements:
C1 -0.031 -0.008 0.011
C2 0.014 -0.016 0.016
O3 -0.019 0.024 0.005
N4 -0.006 0.032 0.012
C5 -0.004 -0.005 0.016
N6 0.007 -0.005 -0.044
C7 0.013 0.034 0.001
O8 0.023 -0.001 -0.043
C9 0.010 -0.005 -0.022
N10 0.016 0.022 -0.009
C11 -0.005 0.033 0.010
C12 -0.026 -0.031 0.033
C13 -0.040 0.001 -0.018
C14 -0.013 0.013 0.018
Cl15 0.004 -0.027 0.004
C16 0.000 -0.014 0.013
C17 0.008 -0.018 0.032
H18 -0.013 -0.044 0.003
H19 -0.012 0.024 0.009
H20 -0.016 -0.012 -0.019
H21 0.025 -0.037 -0.035
H22 0.001 -0.016 0.019
H23 0.020 -0.005 0.019
H24 -0.001 0.011 -0.004
H25 0.011 -0.008 -0.003
H26 -0.001 0.047 0.040
H27 -0.010 -0.033 0.002
H28 -0.028 -0.007 0.005
H29 0.043 0.024 0.020
H30 0.007 0.038 -0.047
H31 0.031 -0.039 -0.012

Forces:
C1 1.463 0.520 -0.840
C2 -1.262 2.345 -2.269
O3 0.596 -1.890 1.962
N4 -0.174 -0.663 -0.097
C5 0.560 0.423 -0.665
N6 -1.367 0.608 2.056
C7 0.846 -1.370 -1.890
O8 -0.141 0.494 0.321
C9 0.031 1.008 0.985
N10 -1.579 0.808 -0.002
C11 -0.780 -1.716 1.238
C12 0.193 1.299 -2.304
C13 1.173 -0.086 2.645
C14 -0.235 -0.202 -0.757
Cl15 -0.089 0.004 0.152
C16 2.126 1.784 -0.510
C17 -0.230 0.653 -2.254
H18 -0.354 0.612 0.545
H19 0.175 -0.778 0.158
H20 -0.518 -0.228 0.413
H21 0.117 -0.113 0.394
H22 0.077 -0.088 -0.176
H23 -0.198 -0.226 0.125
H24 0.325 -0.005 -0.399
H25 0.182 0.107 -0.312
H26 0.186 -2.060 -0.781
H27 1.194 0.905 0.650
H28 -0.415 -0.496 0.360
H29 -0.332 0.134 -1.255
H30 -1.610 -1.469 1.097
H31 0.039 -0.311 1.407

Work:
C1 0.029
C2 0.046
O3 0.023
N4 0.011
C5 0.007
N6 0.052
C7 0.019
O8 0.009
C9 0.013
N10 0.004
C11 0.020
C12 0.061
C13 0.047
C14 0.007
Cl15 0.000
C16 0.016
C17 0.043
H18 0.010
H19 0.010
H20 -0.002
H21 0.003
H22 0.001
H23 0.000
H24 -0.001
H25 -0.001
H26 0.064
H27 0.020
H28 -0.008
H29 0.018
H30 0.059
H31 0.002

Sum of the work: 0.582 eV. Energy above the relaxed shape: 0.577 eV

C/C(N)=C/C1CCC1:

Positions:
C1 -1.623 -1.986 -1.802
C2 -0.973 -0.812 -1.178
N3 -1.415 0.474 -1.723
C4 0.095 -0.740 -0.393
C5 0.733 0.356 0.238
C6 2.050 0.181 1.061
C7 1.527 1.316 1.943
C8 0.125 1.188 1.342
H9 -1.592 -1.899 -2.909
H10 -1.079 -2.855 -1.491
H11 -2.690 -1.989 -1.598
H12 -1.275 1.278 -1.097
H13 -2.424 0.497 -2.003
H14 0.431 -1.779 -0.053
H15 1.085 1.118 -0.574
H16 2.980 0.231 0.681
H17 1.916 -0.744 1.710
H18 1.589 1.225 3.069
H19 1.922 2.247 1.579
H20 -0.527 0.476 1.959
H21 -0.458 2.043 1.142

Displacements:
C1 0.010 -0.057 0.024
C2 -0.014 -0.079 0.057
N3 0.032 -0.019 -0.022
C4 0.021 0.074 -0.010
C5 -0.021 -0.023 0.038
C6 0.085 0.019 -0.074
C7 0.041 -0.046 -0.035
C8 0.042 0.018 -0.022
H9 -0.029 0.007 0.006
H10 0.094 -0.009 -0.023
H11 0.003 -0.039 -0.034
H12 -0.023 0.002 0.002
H13 -0.006 0.023 -0.038
H14 0.003 0.018 0.047
H15 0.051 0.031 0.012
H16 0.021 0.032 -0.016
H17 0.066 0.029 0.025
H18 0.009 -0.069 0.009
H19 -0.021 -0.043 -0.060
H20 0.002 -0.025 -0.009
H21 0.035 -0.018 0.022

Forces:
C1 0.117 0.651 -0.876
C2 -0.453 3.455 -1.355
N3 -1.569 -0.328 0.232
C4 -0.311 -5.146 0.754
C5 2.925 3.351 -2.484
C6 -4.660 -1.992 3.238
C7 -0.109 0.817 1.302
C8 -0.842 -2.767 2.060
H9 0.342 -0.038 0.565
H10 -0.246 -0.713 0.117
H11 -0.056 -0.390 0.486
H12 0.096 -0.775 -0.318
H13 1.373 -0.259 0.371
H14 -0.191 1.391 -0.382
H15 -0.768 -0.978 0.880
H16 2.867 0.169 -1.584
H17 0.462 0.661 -1.002
H18 0.228 0.238 -1.346
H19 0.451 0.612 0.311
H20 0.802 0.989 -0.548
H21 -0.459 1.050 -0.421

Work:
C1 0.028
C2 0.172
N3 0.025
C4 0.197
C5 0.116
C6 0.337
C7 0.044
C8 0.065
H9 0.003
H10 0.010
H11 0.001
H12 0.002
H13 0.014
H14 -0.003
H15 0.029
H16 -0.045
H17 -0.012
H18 0.013
H19 0.027
H20 0.009
H21 0.022

Sum of the work: 1.055 eV. Energy above the relaxed shape: 1.058 eV